Calculated positions (Å), displacements from the relaxed shape (Å), forces (kcal/mol/Å, ±0.2) and work on the way back, half of force times distance (kcal/mol), distorted molecules. Atoms in the order of the SMILES, hydrogens last

**C/N=C/CCl**

11
positions, displacements, forces, work
C 0.927 0.837 -1.538 -0.062 0.059 -0.099 111.0 -95.0 170.5 14.7
N 0.069 -0.152 -0.811 0.000 0.000 0.000 -7.6 14.0 -23.6 0.0
C -0.173 0.022 0.419 0.000 0.000 0.000 6.0 5.5 -5.5 0.0
C -1.120 -0.881 1.135 0.000 0.000 0.000 3.2 -2.7 0.1 0.0
Cl -0.311 -1.591 2.563 0.000 0.000 0.000 -0.1 -0.6 1.0 0.0
H 1.370 1.537 -0.748 0.000 0.000 0.000 -15.9 -7.0 -29.2 0.0
H 0.481 1.269 -2.266 0.000 0.000 0.000 -70.0 63.1 -108.8 0.0
H 1.823 0.217 -1.854 0.000 0.000 0.000 -25.4 19.8 -4.1 0.0
H 0.288 0.823 1.007 0.000 0.000 0.000 -1.5 2.1 0.3 0.0
H -1.435 -1.689 0.484 0.000 0.000 0.000 0.0 0.2 0.0 0.0
H -1.982 -0.336 1.511 0.000 0.000 0.000 0.5 0.6 -0.6 0.0

Sum of the work: 14.7 kcal/mol. Energy above the relaxed shape: 13.4 kcal/mol

**O=C(O)C/C=C/CCl**

15
positions, displacements, forces, work
O 1.110 2.278 -0.568 0.027 -0.046 0.019 -16.6 8.7 -10.4 0.5
C 0.057 1.961 -1.070 0.008 0.005 0.007 1.7 -27.2 5.5 0.0
O -0.771 2.758 -1.770 -0.009 -0.020 0.003 30.0 48.8 7.9 0.6
C -0.516 0.549 -1.031 -0.011 -0.008 -0.004 27.1 1.2 2.8 0.2
C 0.285 -0.354 -0.133 0.006 -0.019 -0.011 1.0 20.1 -21.1 0.1
C -0.271 -1.078 0.810 0.000 -0.010 -0.034 -3.7 -24.6 39.2 0.5
C 0.526 -1.949 1.747 0.003 0.001 0.009 12.8 -4.5 -38.5 0.2
Cl 0.044 -3.693 1.557 0.011 -0.027 0.028 1.9 10.7 3.0 0.1
H -0.337 3.670 -1.737 -0.001 0.025 0.033 -20.1 -36.7 -4.3 0.5
H -0.494 0.168 -2.049 -0.005 -0.013 0.005 -0.1 0.3 -5.6 0.0
H -1.539 0.577 -0.734 0.014 -0.030 0.001 -17.8 2.5 5.0 0.2
H 1.358 -0.358 -0.287 0.008 0.007 -0.010 -1.4 -2.7 0.4 0.0
H -1.333 -1.055 1.053 0.010 -0.009 0.044 2.2 2.6 -9.2 0.2
H 1.600 -1.896 1.511 0.016 -0.002 -0.005 -11.2 -1.6 2.8 0.1
H 0.374 -1.688 2.761 0.017 0.035 -0.026 -5.8 2.4 22.6 0.3

Sum of the work: 3.5 kcal/mol. Energy above the relaxed shape: 3.6 kcal/mol